Calculated reaction energies (isolated molecules, 298.15 K, ±0.7 kcal/mol)

| reaction | heat of reaction (kcal/mol) |
| --- | --- |
| CC(=O)Nc1nc([N+](=O)[O-])c[nH]1 + water, O ⇌ acetic acid, CC(=O)O + Nc1nc([N+](=O)[O-])c[nH]1 | 6.1 |
| CC(=O)Nc1ncc[nH]1 + methane, C ⇌ ethane, CC + O=CNc1ncc[nH]1 | 9.4 |
| CC(=O)Oc1c[nH]c(-c2ccccc2)n1 + chlorine, ClCl ⇌ CC(=O)Oc1nc(-c2ccccc2)[nH]c1Cl + hydrogen chloride, Cl | -23.9 |
| CC(=O)Oc1c[nH]c(C#N)n1 + water, O ⇌ acetic acid, CC(=O)O + N#Cc1nc(O)c[nH]1 | -2.7 |
| CC(=O)Oc1c[nH]c(C(C)(C)C)n1 + methane, C ⇌ ethane, CC + CC(C)(C)c1nc(OC=O)c[nH]1 | 10.5 |
| CC(=O)Oc1c[nH]c(C(C)=O)n1 + methanol, CO ⇌ COC(C)(O)c1nc(OC(C)=O)c[nH]1 | -5.2 |